Calculated bond dissociation enthalpies (isolated molecules, 298.15 K, ±0.5 kcal/mol):

NCCNC(=O)NCC1CC1:

bond: radicals formed; bond dissociation enthalpy (kcal/mol)
C-N: amino radical, [NH2] + [CH2]CNC(=O)NCC1CC1; 87.3
C-C: [CH2]N + [CH2]NC(=O)NCC1CC1; 77.1
C-N: [CH2]CN + [NH]C(=O)NCC1CC1; 91.6
C-N: [NH]CCN + O=[C]NCC1CC1; 93.5
C-N: NCCN[C]=O + [NH]CC1CC1; 93.0
C-N: [NH]C(=O)NCCN + [CH2]C1CC1; 87.3
C-C: [CH2]NC(=O)NCCN + [CH]1CC1; 91.9
N-H: [NH]CCNC(=O)NCC1CC1 + hydrogen atom, [H]; 98.6
C-H: N[CH]CNC(=O)NCC1CC1 + hydrogen atom, [H]; 90.2
C-H: NC[CH]NC(=O)NCC1CC1 + hydrogen atom, [H]; 91.8
N-H: NCC[N]C(=O)NCC1CC1 + hydrogen atom, [H]; 101.8
N-H: NCCNC(=O)[N]CC1CC1 + hydrogen atom, [H]; 101.4
C-H: NCCNC(=O)N[CH]C1CC1 + hydrogen atom, [H]; 92.0
C-H: NCCNC(=O)NC[C]1CC1 + hydrogen atom, [H]; 106.2
C-H: NCCNC(=O)NCC1[CH]C1 + hydrogen atom, [H]; 108.7

c1noc2c1NCC2:

C-H: [c]1noc2c1NCC2 + hydrogen atom, [H]; 116.8
N-H: c1noc2c1[N]CC2 + hydrogen atom, [H]; 81.0
C-H: [CH]1Cc2oncc2N1 + hydrogen atom, [H]; 91.3
C-H: [CH]1CNc2cnoc21 + hydrogen atom, [H]; 80.8